Conformers (calculated, gas phase, atoms numbered as in the SMILES, hydrogens last, from a machine-learned potential, ±0.4 kJ/mol)

C#CC/C=C/C=C\C=C\C(=O)O

conformer,shape,ΔE (kJ/mol)
1,C2-C3-C4-C5 0°; C4-C5-C6-C7 -180°; C6-C7-C8-C9 180°; C8-C9-C10-O11 0°; C9-C10-O12-H22 180°,0.00
2,C2-C3-C4-C5 123°; C4-C5-C6-C7 179°; C6-C7-C8-C9 -179°; C8-C9-C10-O11 0°; C9-C10-O12-H22 180°,3.39
3,C2-C3-C4-C5 122°; C4-C5-C6-C7 179°; C6-C7-C8-C9 -180°; C8-C9-C10-O11 -180°; C9-C10-O12-H22 180°,5.26
4,C2-C3-C4-C5 0°; C4-C5-C6-C7 42°; C6-C7-C8-C9 -173°; C8-C9-C10-O11 -1°; C9-C10-O12-H22 180°,12.86
5,C2-C3-C4-C5 4°; C4-C5-C6-C7 175°; C6-C7-C8-C9 -37°; C8-C9-C10-O11 -179°; C9-C10-O12-H22 -180°,15.55

C#CC/C=C/C=C/C=C/C(C)(C)C

conformer,shape,ΔE (kJ/mol)
1,C2-C3-C4-C5 0°; C4-C5-C6-C7 180°; C6-C7-C8-C9 180°; C8-C9-C10-C11 121°,0.00
2,C2-C3-C4-C5 -120°; C4-C5-C6-C7 -179°; C6-C7-C8-C9 -180°; C8-C9-C10-C11 -121°,2.37
3,C2-C3-C4-C5 1°; C4-C5-C6-C7 -179°; C6-C7-C8-C9 30°; C8-C9-C10-C11 -122°,13.20
4,C2-C3-C4-C5 0°; C4-C5-C6-C7 -31°; C6-C7-C8-C9 178°; C8-C9-C10-C11 -3°,13.24
5,C2-C3-C4-C5 -125°; C4-C5-C6-C7 -33°; C6-C7-C8-C9 178°; C8-C9-C10-C11 -2°,15.26

C#CC/C=C/C=C/C=C\C(C)(C)C

conformer,shape,ΔE (kJ/mol)
1,C2-C3-C4-C5 0°; C4-C5-C6-C7 180°; C6-C7-C8-C9 180°; C8-C9-C10-C11 61°,0.00
2,C2-C3-C4-C5 -122°; C4-C5-C6-C7 -179°; C6-C7-C8-C9 -179°; C8-C9-C10-C11 61°,2.64
3,C2-C3-C4-C5 -123°; C4-C5-C6-C7 -179°; C6-C7-C8-C9 180°; C8-C9-C10-C11 -119°,4.36
4,C2-C3-C4-C5 -2°; C4-C5-C6-C7 -32°; C6-C7-C8-C9 179°; C8-C9-C10-C11 -61°,13.14
5,C2-C3-C4-C5 0°; C4-C5-C6-C7 -31°; C6-C7-C8-C9 179°; C8-C9-C10-C11 1°,14.99

C#CC/C=C/C=C\C=C/C(C)(C)C

conformer,shape,ΔE (kJ/mol)
1,C2-C3-C4-C5 0°; C4-C5-C6-C7 -180°; C6-C7-C8-C9 -180°; C8-C9-C10-C11 -62°,0.00
2,C2-C3-C4-C5 -121°; C4-C5-C6-C7 -179°; C6-C7-C8-C9 -180°; C8-C9-C10-C11 180°,3.08
3,C2-C3-C4-C5 2°; C4-C5-C6-C7 177°; C6-C7-C8-C9 -72°; C8-C9-C10-C11 -127°,11.87
4,C2-C3-C4-C5 -3°; C4-C5-C6-C7 -42°; C6-C7-C8-C9 171°; C8-C9-C10-C11 -55°,13.17
5,C2-C3-C4-C5 -123°; C4-C5-C6-C7 -40°; C6-C7-C8-C9 170°; C8-C9-C10-C11 -174°,14.80

C#CC/C=C/C=C\C=C\C(C)(C)C

conformer,shape,ΔE (kJ/mol)
1,C2-C3-C4-C5 0°; C4-C5-C6-C7 -180°; C6-C7-C8-C9 -180°; C8-C9-C10-C11 0°,0.00
2,C2-C3-C4-C5 123°; C4-C5-C6-C7 179°; C6-C7-C8-C9 -180°; C8-C9-C10-C11 121°,3.27
3,C2-C3-C4-C5 -121°; C4-C5-C6-C7 -44°; C6-C7-C8-C9 175°; C8-C9-C10-C11 -120°,14.01
4,C2-C3-C4-C5 123°; C4-C5-C6-C7 175°; C6-C7-C8-C9 -44°; C8-C9-C10-C11 -120°,15.72
5,C2-C3-C4-C5 -123°; C4-C5-C6-C7 175°; C6-C7-C8-C9 -44°; C8-C9-C10-C11 -120°,16.07

C#CC/C=C/C=C\C=C/C(C)C

conformer,shape,ΔE (kJ/mol)
1,C2-C3-C4-C5 0°; C4-C5-C6-C7 180°; C6-C7-C8-C9 -180°; C8-C9-C10-C11 -120°,0.00
2,C2-C3-C4-C5 122°; C4-C5-C6-C7 179°; C6-C7-C8-C9 -179°; C8-C9-C10-C11 -119°,3.02
3,C2-C3-C4-C5 2°; C4-C5-C6-C7 -177°; C6-C7-C8-C9 58°; C8-C9-C10-C11 -129°,8.87
4,C2-C3-C4-C5 122°; C4-C5-C6-C7 173°; C6-C7-C8-C9 -56°; C8-C9-C10-C11 -111°,11.78